Bonds broken and formed, computed (isolated molecules, 298.15 K, bond dissociation enthalpies in kJ/mol, ±2 kJ/mol)

OCCC1CC(C(F)F)C1 + water (O) -> OCCC1CC(O)C1 + FCF: ΔH 69.8 kJ/mol
  broken: C-C in OCCC1CC(C(F)F)C1 406.2, O-H in water (O) 496.4
  formed: C-O in OCCC1CC(O)C1 407.7, C-H in FCF 425.1